**Binding of pairs of molecules (calculated, isolated molecules, best geometry found, against the relaxed molecules far apart, ±0.4 kJ/mol)**

pair                                                   energy gained on contact (kJ/mol)  closest contact
N#CC/C=C/N with chloromethane (CCl)                    19                                 N···H 2.77 Å
O=C/C=C/[SiH3] with ammonia (N)                        19                                 O···H 2.24 Å
CC#CC#N with aniline (Nc1ccccc1)                       22                                 H···N 2.53 Å
furan (c1ccoc1) with ethylene glycol (OCCO)            18                                 C···H 2.41 Å
C1=C(C2CC2)C1 with OC=O                                32                                 C···H 2.26 Å
hydroxylamine (NO) with isobutane (CC(C)C)             10                                 H···H 2.13 Å
C[C@@](N)(F)C#N with hydrogen bromide (Br)             18                                 N···H 2.11 Å
FC/N=C/Br with acetic acid (CC(=O)O)                   20                                 H···O 2.38 Å
O=C1CCCO1 with methylamine (CN)                        25                                 O···H 2.62 Å
PC[C@@H]1CO1 with ethylene oxide (C1CO1)               22                                 H···O 2.45 Å
CO[SiH2][S@@](C)=O with ethanol (CCO)                  43                                 O···H 1.79 Å
fluorobenzene (Fc1ccccc1) with cyclopentane (C1CCCC1)  13                                 H···H 2.77 Å